# Conformers, computed (gas phase, atoms numbered as in the SMILES, hydrogens last, ±0.1 kcal/mol)

## Cc1cc(S[C@H](O)c2ccccc2)ccc1OCCCN

conformer	shape	energy above the lowest (kcal/mol)
1	C3-C4-S5-C6 -80°; C4-S5-C6-O7 75°; S5-C6-O7-H27 46°; S5-C6-C8-C9 -77°; C15-C16-O17-C18 -2°	0.00
2	C3-C4-S5-C6 94°; C4-S5-C6-O7 76°; S5-C6-O7-H27 43°; S5-C6-C8-C9 -78°; C15-C16-O17-C18 -4°	0.14
3	C3-C4-S5-C6 -83°; C4-S5-C6-O7 -61°; S5-C6-O7-H27 54°; S5-C6-C8-C9 -75°; C15-C16-O17-C18 0°	0.98
4	C3-C4-S5-C6 90°; C4-S5-C6-O7 -61°; S5-C6-O7-H27 56°; S5-C6-C8-C9 -86°; C15-C16-O17-C18 -1°	1.84
5	C3-C4-S5-C6 -89°; C4-S5-C6-O7 167°; S5-C6-O7-H27 -55°; S5-C6-C8-C9 -97°; C15-C16-O17-C18 -1°	1.88

## OCC/C=C/C=C/C=C\[C@H]1CO1

conformer	shape	energy above the lowest (kcal/mol)
1	H13-O1-C2-C3 -50°; O1-C2-C3-C4 64°; C2-C3-C4-C5 -106°; C4-C5-C6-C7 -179°; C6-C7-C8-C9 -179°	0.00
2	H13-O1-C2-C3 -177°; O1-C2-C3-C4 63°; C2-C3-C4-C5 120°; C4-C5-C6-C7 180°; C6-C7-C8-C9 180°	0.09
3	H13-O1-C2-C3 176°; O1-C2-C3-C4 -64°; C2-C3-C4-C5 -122°; C4-C5-C6-C7 180°; C6-C7-C8-C9 -179°	0.11
4	H13-O1-C2-C3 -64°; O1-C2-C3-C4 -177°; C2-C3-C4-C5 1°; C4-C5-C6-C7 -180°; C6-C7-C8-C9 -180°	1.16
5	H13-O1-C2-C3 -178°; O1-C2-C3-C4 -175°; C2-C3-C4-C5 -112°; C4-C5-C6-C7 -179°; C6-C7-C8-C9 -178°	1.45

## OCC/C=C/C=C\C=C/[C@H]1CO1

conformer	shape	energy above the lowest (kcal/mol)
1	H13-O1-C2-C3 108°; O1-C2-C3-C4 -70°; C2-C3-C4-C5 -20°; C4-C5-C6-C7 -176°; C6-C7-C8-C9 49°; hydrogen bond O1-H···O12 1.88 Å	0.00
2	H13-O1-C2-C3 -50°; O1-C2-C3-C4 64°; C2-C3-C4-C5 -106°; C4-C5-C6-C7 -180°; C6-C7-C8-C9 179°	1.59
3	H13-O1-C2-C3 50°; O1-C2-C3-C4 -66°; C2-C3-C4-C5 -14°; C4-C5-C6-C7 179°; C6-C7-C8-C9 -178°	1.71
4	H13-O1-C2-C3 72°; O1-C2-C3-C4 -61°; C2-C3-C4-C5 -111°; C4-C5-C6-C7 179°; C6-C7-C8-C9 -178°	1.76
5	H13-O1-C2-C3 49°; O1-C2-C3-C4 -65°; C2-C3-C4-C5 -14°; C4-C5-C6-C7 -180°; C6-C7-C8-C9 180°	2.97

## CP(C)c1ccc(NS(=O)(=O)C2CCOCC2)cc1

conformer	shape	energy above the lowest (kcal/mol)
1	C1-P2-C4-C5 132°; C6-C7-N8-S9 -132°; C7-N8-S9-O10 168°; N8-S9-C12-C13 59°; S9 on C12 equatorial	0.00
2	C1-P2-C4-C5 -48°; C6-C7-N8-S9 -134°; C7-N8-S9-O10 -62°; N8-S9-C12-C13 -179°; S9 on C12 equatorial	0.16
3	C1-P2-C4-C5 -48°; C6-C7-N8-S9 -134°; C7-N8-S9-O10 -62°; N8-S9-C12-C13 -177°; S9 on C12 equatorial	0.16
4	C1-P2-C4-C5 8°; C6-C7-N8-S9 52°; C7-N8-S9-O10 -49°; N8-S9-C12-C13 59°; S9 on C12 equatorial	1.05
5	C1-P2-C4-C5 50°; C6-C7-N8-S9 131°; C7-N8-S9-O10 60°; N8-S9-C12-C13 171°; S9 on C12 axial	1.96

## CC(=O)N[C@](C)(c1cc(Br)ccc1F)[C@H]1CCC[C@H]1N

conformer	shape	energy above the lowest (kcal/mol)
1	C1-C2-N4-C5 177°; C2-N4-C5-C6 50°; N4-C5-C7-C8 0°; N4-C5-C15-C16 -53°; C18-C19-N20-H39 -44°; hydrogen bond N4-H···N20 2.10 Å	0.00
2	C1-C2-N4-C5 176°; C2-N4-C5-C6 52°; N4-C5-C7-C8 -7°; N4-C5-C15-C16 -64°; C18-C19-N20-H39 -86°; hydrogen bond N4-H···N20 1.95 Å	0.20
3	C1-C2-N4-C5 174°; C2-N4-C5-C6 68°; N4-C5-C7-C8 150°; N4-C5-C15-C16 -63°; C18-C19-N20-H39 -151°; hydrogen bond N4-H···N20 2.07 Å	0.42
4	C1-C2-N4-C5 -166°; C2-N4-C5-C6 173°; N4-C5-C7-C8 -133°; N4-C5-C15-C16 -154°; C18-C19-N20-H39 -166°	3.52
5	C1-C2-N4-C5 -175°; C2-N4-C5-C6 52°; N4-C5-C7-C8 -5°; N4-C5-C15-C16 -54°; C18-C19-N20-H39 176°	4.73

## CSCC(=S)OCC=O

conformer	shape	energy above the lowest (kcal/mol)
1	C1-S2-C3-C4 -78°; S2-C3-C4-S5 95°; C3-C4-O6-C7 174°; C4-O6-C7-C8 -70°; O6-C7-C8-O9 177°	0.00
2	C1-S2-C3-C4 75°; S2-C3-C4-S5 -98°; C3-C4-O6-C7 -179°; C4-O6-C7-C8 -78°; O6-C7-C8-O9 -7°	0.66
3	C1-S2-C3-C4 70°; S2-C3-C4-S5 88°; C3-C4-O6-C7 177°; C4-O6-C7-C8 -77°; O6-C7-C8-O9 -11°	0.98
4	C1-S2-C3-C4 -82°; S2-C3-C4-S5 -101°; C3-C4-O6-C7 179°; C4-O6-C7-C8 -77°; O6-C7-C8-O9 -7°	1.69
5	C1-S2-C3-C4 78°; S2-C3-C4-S5 -95°; C3-C4-O6-C7 -175°; C4-O6-C7-C8 -178°; O6-C7-C8-O9 2°	1.92